Tree of single atoms of O and P, P4O8, calculated:

Start (Å):
O (-0.03, 0.06, 0.03); P (-0.04, 1.52, 0.02); P (-0.04, 3.15, 0.02); O (-0.04, 4.77, -0.02); O (0.04, 6.34, 0.01); O (0.04, 7.91, -0.01); P (-3.51, 3.35, 0.01); O (-1.70, 2.93, -0.03); P (1.69, 2.78, 0.02); O (3.34, 3.40, -0.04); O (-2.33, 6.27, 0.04); O (2.22, 6.25, 0.04)

Relaxed: P4O5 and O3
Energy released: 23.5 eV, ±2%

Relaxed positions (Å):
O -0.05 0.61 1.58
P 0.21 1.91 0.97
P -0.44 3.97 0.59
O -0.75 5.03 1.54
O 1.00 7.11 -0.12
O 1.14 8.30 -0.53
P -2.54 3.02 -1.27
O -1.46 4.09 -0.67
P 1.51 3.19 0.04
O 2.80 3.48 -0.58
O -2.53 1.81 -0.45
O 0.76 6.22 -1.01

Heated to 2200 K, 1.5 ps at each temperature: P2O3, P2O2 and O3